**Calculated bond lengths and angles (isolated molecules, atoms numbered as in the SMILES, hydrogens last)**

CC(C)(C)[C@@H]1CCC=C[C@H]1CCl

bond: length (Å)
C1-C2: 1.531
C2-C3: 1.529
C2-C4: 1.532
C2-C5: 1.556
C5-C6: 1.534
C6-C7: 1.523
C7-C8: 1.497
C8=C9: 1.334
C9-C10: 1.507
C10-C11: 1.525
C11-Cl12: 1.792
C10-C5: 1.539

angle: value (degrees)
C1-C2-C3: 108.6
C1-C2-C4: 108.1
C1-C2-C5: 114.3
C3-C2-C4: 107.6
C3-C2-C5: 110.1
C4-C2-C5: 107.9
C2-C5-C6: 116.6
C2-C5-C10: 113.1
C6-C5-C10: 109.3
C5-C6-C7: 114.4
C6-C7-C8: 111.1
C7-C8-C9: 123.0
C8-C9-C10: 124.6
C9-C10-C11: 107.7

CC(C)(C)N(C(=O)c1nn[nH]n1)C(F)F

bond: length (Å)
C1-C2: 1.529
C2-C3: 1.527
C2-C4: 1.529
C2-N5: 1.508
N5-C6: 1.378
C6=O7: 1.211
C6-C8: 1.499
C8:N9: 1.355
N9:N10: 1.307
N10:N11: 1.320
N11:N12: 1.317
N5-C13: 1.419
C13-F14: 1.350
C13-F15: 1.363
N12:C8: 1.328

angle: value (degrees)
C1-C2-C3: 111.3
C1-C2-C4: 106.9
C1-C2-N5: 108.9
C3-C2-C4: 109.4
C3-C2-N5: 109.5
C4-C2-N5: 110.8
C2-N5-C6: 118.7
C2-N5-C13: 120.9
C6-N5-C13: 118.4
N5-C6-O7: 124.2
N5-C6-C8: 118.0
O7-C6-C8: 117.6
C6-C8-N9: 126.2
C6-C8-N12: 121.1

CC(=O)C[C@@H]1C(=O)NC(=O)[C@H]1C(C)C

bond: length (Å)
C1-C2: 1.504
C2=O3: 1.212
C2-C4: 1.514
C4-C5: 1.520
C5-C6: 1.521
C6=O7: 1.206
C6-N8: 1.379
N8-C9: 1.383
C9=O10: 1.205
C9-C11: 1.521
C11-C12: 1.533
C12-C13: 1.523
C12-C14: 1.525
C11-C5: 1.535

angle: value (degrees)
C1-C2-O3: 122.2
C1-C2-C4: 116.5
O3-C2-C4: 121.3
C2-C4-C5: 113.4
C4-C5-C6: 110.8
C4-C5-C11: 117.0
C6-C5-C11: 105.0
C5-C6-O7: 126.8
C5-C6-N8: 107.5
O7-C6-N8: 125.7
C6-N8-C9: 114.1
N8-C9-O10: 124.9
N8-C9-C11: 108.0
O10-C9-C11: 127.1

COC(=O)N1C[C@@](N)(OC)[C@@H]1C(F)(F)F

bond: length (Å)
C1-O2: 1.431
O2-C3: 1.342
C3=O4: 1.208
C3-N5: 1.367
N5-C6: 1.467
C6-C7: 1.551
C7-N8: 1.428
C7-O9: 1.398
O9-C10: 1.422
C7-C11: 1.568
C11-C12: 1.510
C12-F13: 1.330
C12-F14: 1.341
C12-F15: 1.339
C11-N5: 1.458

angle: value (degrees)
C1-O2-C3: 113.9
O2-C3-O4: 125.2
O2-C3-N5: 110.7
O4-C3-N5: 124.0
C3-N5-C6: 122.0
C3-N5-C11: 125.8
C6-N5-C11: 94.9
N5-C6-C7: 88.9
C6-C7-N8: 114.8
C6-C7-O9: 114.1
C6-C7-C11: 87.4
N8-C7-O9: 110.7
N8-C7-C11: 122.6
O9-C7-C11: 105.3

NN(CCO)c1nc(NO)nc2[nH]c([N+](=O)[O-])nc12

bond: length (Å)
N1-N2: 1.413
N2-C3: 1.451
C3-C4: 1.512
C4-O5: 1.424
N2-C6: 1.332
C6:N7: 1.341
N7:C8: 1.341
C8-N9: 1.373
N9-O10: 1.408
C8:N11: 1.333
N11:C12: 1.335
C12:N13: 1.364
N13:C14: 1.364
C14-N15: 1.438
N15=O16: 1.231
N15-O17: 1.215
C14:N18: 1.299
N18:C19: 1.378
C19:C6: 1.429
C19:C12: 1.395

angle: value (degrees)
N1-N2-C3: 114.9
N1-N2-C6: 120.1
C3-N2-C6: 125.0
N2-C3-C4: 111.7
C3-C4-O5: 107.3
N2-C6-N7: 118.1
N2-C6-C19: 124.1
N7-C6-C19: 117.8
C6-N7-C8: 118.9
N7-C8-N9: 114.8
N7-C8-N11: 129.3
N9-C8-N11: 115.8
C8-N9-O10: 115.1
C8-N11-C12: 110.7

CC(C)(C)CC(=O)C(=O)Cc1ccco1

bond: length (Å)
C1-C2: 1.528
C2-C3: 1.527
C2-C4: 1.526
C2-C5: 1.547
C5-C6: 1.499
C6=O7: 1.213
C6-C8: 1.541
C8=O9: 1.208
C8-C10: 1.516
C10-C11: 1.488
C11:C12: 1.358
C12:C13: 1.432
C13:C14: 1.354
C14:O15: 1.360
O15:C11: 1.364

angle: value (degrees)
C1-C2-C3: 109.6
C1-C2-C4: 109.3
C1-C2-C5: 111.0
C3-C2-C4: 109.5
C3-C2-C5: 110.2
C4-C2-C5: 107.2
C2-C5-C6: 112.8
C5-C6-O7: 124.1
C5-C6-C8: 117.8
O7-C6-C8: 118.1
C6-C8-O9: 120.3
C6-C8-C10: 115.7
O9-C8-C10: 124.1
C8-C10-C11: 109.5